Heart of single atoms of Si, Si20, calculated:

Start (Å):
Si 0.00 2.47 -0.05
Si 1.05 4.69 0.12
Si 3.22 5.78 -0.02
Si 5.58 5.68 0.09
Si 7.37 4.12 0.05
Si 8.00 1.91 0.11
Si 7.20 -0.51 -0.09
Si 5.61 -2.27 -0.06
Si 3.94 -3.90 -0.07
Si 2.09 -5.52 -0.03
Si 0.54 -7.41 0.09
Si -2.17 -5.53 -0.07
Si -3.92 -3.99 0.03
Si -5.58 -2.39 -0.03
Si -7.12 -0.45 0.03
Si -7.93 1.85 0.03
Si -7.30 4.26 0.02
Si -5.47 5.70 0.17
Si -3.27 5.85 -0.01
Si -1.10 4.58 0.10

Relaxed: Si20
Energy released: 25.1 eV, ±2%

Relaxed positions (Å):
Si -0.06 -1.37 1.71
Si 2.17 0.60 1.17
Si 1.45 1.42 -1.04
Si -0.48 2.50 -0.13
Si 3.20 2.54 0.51
Si 4.72 3.77 -0.68
Si 3.69 2.07 -1.80
Si 2.59 0.28 -2.83
Si 2.56 -0.77 -0.67
Si 0.61 -2.08 -0.44
Si -0.81 -3.49 1.20
Si -1.21 -3.31 -1.23
Si -1.59 -1.32 -0.07
Si -2.27 0.91 0.17
Si -3.93 1.70 -1.33
Si -4.33 3.92 -1.47
Si -2.77 3.44 0.09
Si -2.98 2.09 2.14
Si -0.67 1.74 2.02
Si 0.86 0.27 3.09

---

Spiral of single atoms of Al, Cl and H, Al10H7Cl11:

Start (Å):
Cl (-1.90, -0.06, 0.02); Cl (-1.43, -1.89, -0.05); H (0.15, -2.71, -0.03); Cl (1.96, -2.28, 0.09); Cl (3.24, -1.11, 0.09); Cl (3.74, 0.72, 0.06); Cl (3.05, 2.48, -0.13); Cl (1.75, 3.82, -0.00); Al (0.10, 4.46, -0.05); H (-1.83, 4.36, -0.04); Al (-3.47, 3.53, -0.01); Al (-4.66, 2.17, -0.02); Al (-5.38, 0.41, -0.05); Al (-5.35, -1.49, 0.02); H (-4.88, -3.10, -0.04); H (-3.63, -4.74, 0.06); Al (-2.11, -5.78, 0.00); Cl (-0.28, -6.25, 0.08); Al (1.57, -6.34, -0.13); Al (3.40, -5.65, 0.02); Cl (4.91, -4.63, -0.06); Al (6.07, -3.25, -0.01); H (6.98, -1.60, 0.11); Cl (7.13, 0.27, -0.07); H (7.08, 2.27, 0.07); Al (6.44, 3.95, -0.09); Cl (5.35, 5.53, -0.05); H (4.04, 6.97, 0.01)

Relaxed: Al4H2Cl, Al2H2Cl2, Al2Cl2, AlHCl, 2 HCl (hydrogen chloride) and 2 other small pieces
Energy released: 5258 kJ/mol, ±2%

Relaxed positions (Å):
Cl (-0.89, 0.65, -4.11); Cl (3.10, -3.01, -2.53); H (2.35, -3.91, -1.97); Cl (0.94, -5.18, -0.76); Cl (3.96, -3.65, 1.09); Cl (2.60, -0.94, 0.73); Cl (1.75, 0.87, 0.68); Cl (-0.19, 3.38, -0.03); Al (-1.86, 4.55, 1.09); H (-2.87, 5.17, -0.22); Al (-3.99, 3.80, -0.00); Al (-3.37, 2.29, 1.86); Al (-2.02, 1.91, -0.29); Al (-1.17, 0.25, -2.06); H (-1.95, -1.30, -2.01); H (0.22, -0.72, -1.61); Al (-0.60, -2.23, -1.47); Cl (-0.93, -2.37, 0.64); Al (0.39, -5.23, 1.48); Al (3.22, -5.92, 0.98); Cl (4.51, -6.13, -0.93); Al (5.57, -3.87, -0.79); H (7.35, -0.82, 0.42); Cl (6.38, -0.74, 1.25); H (4.07, 1.23, 2.78); Al (3.92, 2.31, 1.62); Cl (2.72, 3.99, 2.09); H (-1.16, 5.72, 1.88)

Heated to 2200 K, 1.5 ps at each temperature: AlHCl2, AlH3, 7 AlCl, 2 HCl and AlH

---

Star of single atoms of O, O21:

Start (Å):
O (0.02, 4.29, -0.02); O (-0.40, 3.04, -0.08); O (-0.84, 1.95, -0.05); O (-1.18, 0.70, 0.08); O (-1.58, -0.30, -0.02); O (-1.88, -1.66, -0.05); O (-2.27, -2.73, 0.14); O (-1.01, -2.56, -0.10); O (-0.06, -1.74, -0.02); O (0.93, -1.00, -0.05); O (1.85, -0.37, 0.01); O (2.87, 0.63, 0.04); O (3.93, 1.17, -0.01); O (1.80, 1.32, -0.04); O (0.60, 1.38, -0.02); O (-1.90, 1.40, -0.06); O (-3.04, 1.36, -0.06); O (-2.95, 0.39, 0.05); O (1.11, -2.51, -0.02); O (2.18, -3.20, 0.01); O (2.04, -1.57, -0.10)

Relaxed: 2 O3, 7 O2 (oxygen) and O
Energy released: 116.6 eV, ±2%

Heated to 2200 K, 1.5 ps at each temperature: 9 O2 and 3 O

---

Wheel of single atoms of N, N26:

Start (Å):
N 3.52 1.36 -0.09
N 2.81 2.36 0.07
N 1.84 3.42 -0.05
N 0.55 3.64 0.02
N -0.82 3.58 -0.00
N -1.91 3.31 -0.08
N -2.87 2.34 0.04
N -3.43 1.32 0.00
N -3.76 -0.01 -0.07
N -3.48 -1.25 0.01
N -2.84 -2.38 -0.04
N -1.89 -3.31 0.01
N -0.70 -3.67 -0.02
N 0.65 -3.70 -0.03
N 1.88 -3.30 -0.02
N 2.82 -2.33 -0.05
N 3.61 -1.20 -0.03
N -2.53 -0.15 -0.02
N -1.26 -0.02 -0.01
N -0.17 -0.03 0.09
N 1.18 0.02 -0.02
N 2.62 -0.10 0.08
N -0.05 -2.61 0.05
N 0.02 -1.25 -0.02
N 0.10 1.21 0.06
N -0.14 2.57 0.01

Relaxed: 13 N2 (nitrogen)
Energy released: 10131 kJ/mol, ±2%